## Geometry and vibrations, calculated (gas phase, Å, at the energy minimum)

### NS(=O)(=O)[C@H]1[C@H]2CCOCCC[C@H]2[C@@H]1S(=O)(=O)N[C@@H]1C[C@H]1B(O)O, C12H23BN2O7S2

47
C12H23BN2O7S2
N -3.7064 1.8691 -1.8073
S -3.1049 1.7992 -0.2942
O -3.7863 0.7450 0.3859
O -3.1051 3.1352 0.2080
C -1.4157 1.2836 -0.4883
C -0.5659 0.9902 0.7869
C -1.1773 1.2105 2.1599
C -0.0871 1.1688 3.2201
O 0.7733 0.0535 3.0805
C 0.1768 -1.1915 3.4172
C 0.1328 -2.1169 2.2184
C -0.8022 -1.6753 1.0973
C -0.3394 -0.4757 0.2849
C -1.2734 -0.1863 -0.9138
S -0.7438 -0.5223 -2.5661
O -1.8047 -0.0951 -3.4324
O -0.2783 -1.8710 -2.5710
N 0.5047 0.4609 -2.9372
C 1.7189 0.5016 -2.1708
C 3.0135 0.4906 -2.9047
C 2.5768 -0.7476 -2.1508
B 3.2045 -1.1132 -0.7766
O 3.1930 -2.3754 -0.2552
O 3.7349 -0.1058 -0.0294
H -3.5841 1.0180 -2.3444
H -3.3944 2.6896 -2.3061
H -0.9504 2.0068 -1.1573
H 0.3626 1.5606 0.7354
H -1.9581 0.4774 2.3602
H -1.6586 2.1898 2.2001
H -0.5242 1.1916 4.2234
H 0.5577 2.0412 3.1129
H -0.8318 -1.0345 3.8117
H 0.7759 -1.6427 4.2109
H -0.1851 -3.1014 2.5711
H 1.1469 -2.2322 1.8277
H -0.8984 -2.4996 0.3852
H -1.8074 -1.4937 1.4885
H 0.6946 -0.6311 -0.0153
H -2.2129 -0.7366 -0.8283
H 0.1919 1.3271 -3.3490
H 1.6877 1.0762 -1.2528
H 3.8189 1.0756 -2.4881
H 2.9598 0.4417 -3.9812
H 2.1824 -1.5376 -2.7740
H 2.7679 -3.0138 -0.8289
H 4.0202 -0.4044 0.8370

Frequencies (harmonic, cm-1): 13, 16, 40, 45, 49, 68, 75, 97, 103, 126, 153, 164, 179, 190, 199, 211, 237, 248, 264, 271, 294, 305, 327, 332, 374, 381, 388, 428, 444, 468, 470, 483, 495, 502, 513, 528, 529, 541, 573, 577, 586, 601, 659, 677, 695, 759, 768, 782, 799, 830, 858, 865, 888, 893, 910, 922, 947, 949, 979, 1001, 1010, 1020, 1031, 1033, 1038, 1056, 1063, 1074, 1078, 1100, 1104, 1107, 1130, 1138, 1144, 1158, 1168, 1182, 1184, 1196, 1206, 1221, 1230, 1250, 1251, 1278, 1281, 1283, 1300, 1308, 1316, 1329, 1346, 1361, 1363, 1393, 1396, 1405, 1408, 1412, 1417, 1424, 1427, 1432, 1460, 1481, 1485, 1498, 1503, 1508, 1520, 1604, 3010, 3016, 3021, 3028, 3054, 3059, 3062, 3064, 3068, 3079, 3084, 3091, 3111, 3114, 3140, 3153, 3188, 3252, 3506, 3588, 3629, 3854, 3882
Zero-point energy: 1006.2 kJ/mol
Entropy at 298.15 K (vibrations below 60 cm^-1 counted as 60): 683.1 J/(mol K)
Rotational constants (GHz): 0.255, 0.196, 0.137

### COc1ccc([C@H]2COC(=O)[C@@H]2OC)cc1, C12H14O4

30
C12H14O4
C -1.5552 -1.5550 -4.5384
O -0.5435 -1.9486 -3.6314
C -0.5650 -1.3754 -2.4006
C 0.4486 -1.7770 -1.5268
C 0.5108 -1.2519 -0.2498
C -0.4289 -0.3140 0.1952
C -0.3649 0.2632 1.5791
C -0.4114 -0.7667 2.7068
O 0.1737 -0.1213 3.8531
C 0.9375 0.9243 3.4575
O 1.5171 1.6314 4.2276
C 0.9066 1.0194 1.9300
O 0.8654 2.3258 1.4489
C 2.1349 2.9632 1.4437
C -1.4270 0.0746 -0.6866
C -1.5073 -0.4441 -1.9796
H -1.5011 -0.4856 -4.7489
H -2.5465 -1.7996 -4.1536
H -1.3725 -2.1134 -5.4499
H 1.1724 -2.5014 -1.8716
H 1.3070 -1.5788 0.4077
H -1.1882 0.9682 1.7144
H 0.1764 -1.6533 2.4681
H -1.4200 -1.0672 2.9739
H 1.7887 0.4856 1.5466
H 2.8361 2.4047 0.8171
H 1.9810 3.9496 1.0178
H 2.5350 3.0534 2.4522
H -2.1607 0.8038 -0.3687
H -2.2990 -0.1140 -2.6336

Frequencies (harmonic, cm-1): 30, 48, 60, 90, 115, 133, 163, 199, 202, 234, 236, 265, 305, 334, 365, 423, 436, 470, 518, 551, 577, 589, 647, 650, 720, 739, 793, 826, 843, 865, 906, 949, 952, 977, 1021, 1030, 1062, 1082, 1094, 1119, 1134, 1182, 1183, 1188, 1191, 1198, 1214, 1221, 1235, 1256, 1267, 1293, 1316, 1332, 1339, 1380, 1381, 1423, 1461, 1480, 1482, 1497, 1507, 1517, 1525, 1531, 1558, 1630, 1667, 1850, 2972, 3014, 3023, 3057, 3068, 3092, 3104, 3142, 3155, 3160, 3166, 3180, 3206, 3221
Zero-point energy: 643.7 kJ/mol
Entropy at 298.15 K (vibrations below 60 cm^-1 counted as 60): 510.6 J/(mol K)
Rotational constants (GHz): 1.302, 0.245, 0.227